Calculated electron affinities of radicals (gas phase, 298.15 K, machine-learned potential, ±0.4 kcal/mol)

| radical | anion | electron affinity (kcal/mol) |
| --- | --- | --- |
| [NH]C=CC(N)=O | [NH-]C=CC(N)=O | 48.3 |
| [NH]C(=O)C=CN | [NH-]C(=O)C=CN | 61.7 |